Computed reaction thermochemistry (isolated molecules, 298.15 K, ±3 kJ/mol)

reaction                                       reaction enthalpy (kJ/mol)  Gibbs energy of reaction (kJ/mol)  log10 K
COCC1(C)OCCO1 + ClCl ⇌ COC(Cl)C1(C)OCCO1 + Cl  -136                        -133                               23.3
COCC1(C)OCCO1 + ClCl ⇌ COCC1(C)OCC(Cl)O1 + Cl  -143                        -140                               24.5